Geometry and vibrations, computed (gas phase, Å, at the energy minimum)

**C1CC[C@H]2CNC[C@H]3NCC[C@H]3[C@H]2CC1, C13H24N2**

Frequencies (harmonic, cm-1): 15, 82, 141, 171, 180, 207, 241, 258, 270, 297, 334, 355, 381, 401, 418, 435, 493, 545, 567, 598, 633, 660, 723, 743, 771, 809, 858, 863, 873, 890, 910, 922, 940, 962, 970, 985, 998, 1033, 1035, 1054, 1069, 1079, 1094, 1107, 1116, 1130, 1142, 1158, 1184, 1197, 1209, 1223, 1232, 1239, 1245, 1272, 1283, 1289, 1305, 1310, 1329, 1335, 1343, 1348, 1354, 1361, 1375, 1380, 1390, 1392, 1398, 1401, 1405, 1411, 1419, 1431, 1451, 1482, 1486, 1490, 1495, 1498, 1500, 1501, 1515, 1521, 1525, 2895, 2953, 2970, 2980, 3010, 3013, 3018, 3019, 3028, 3031, 3032, 3039, 3050, 3063, 3067, 3068, 3073, 3086, 3093, 3098, 3107, 3127, 3514, 3527
Zero-point energy: 9.937 eV
Entropy at 298.15 K (vibrations below 60 cm^-1 counted as 60): 465.4 J/(mol K)
Rotational constants (GHz): 1.023, 0.454, 0.386

39
C13H24N2
C -1.106 -2.486 -1.713
C -2.206 -2.402 -0.658
C -2.542 -0.994 -0.181
C -1.412 -0.172 0.453
C -0.873 -0.843 1.721
N -0.067 -0.024 2.614
C 1.200 0.418 2.059
C 1.151 1.638 1.145
N 2.494 1.948 0.651
C 2.292 2.927 -0.411
C 1.180 2.268 -1.215
C 0.275 1.618 -0.145
C -0.362 0.287 -0.580
C 0.691 -0.738 -1.053
C 0.289 -2.212 -1.154
H -1.119 -3.491 -2.139
H -1.325 -1.799 -2.537
H -3.120 -2.843 -1.062
H -1.919 -3.026 0.193
H -3.355 -1.066 0.547
H -2.937 -0.425 -1.028
H -1.897 0.752 0.796
H -0.274 -1.719 1.471
H -1.727 -1.209 2.296
H -0.603 0.767 2.948
H 1.655 -0.426 1.542
H 1.870 0.668 2.886
H 0.768 2.469 1.762
H 3.086 2.304 1.391
H 1.958 3.901 -0.026
H 3.207 3.077 -0.983
H 1.620 1.511 -1.860
H 0.634 2.972 -1.840
H -0.563 2.295 0.038
H -0.954 0.545 -1.467
H 1.001 -0.426 -2.051
H 1.590 -0.661 -0.440
H 0.369 -2.702 -0.182
H 1.031 -2.700 -1.789

**C1CC[C@H]2CNC[C@H]3NCC[C@@H]3[C@H]2CC1, C13H24N2**

Frequencies (harmonic, cm-1): 72, 81, 127, 143, 178, 220, 240, 251, 302, 317, 329, 341, 346, 392, 431, 440, 488, 502, 546, 580, 601, 670, 731, 766, 799, 826, 848, 866, 881, 897, 909, 940, 954, 973, 982, 992, 1024, 1034, 1039, 1052, 1058, 1081, 1096, 1111, 1123, 1127, 1144, 1154, 1173, 1191, 1202, 1210, 1225, 1241, 1242, 1247, 1278, 1297, 1306, 1308, 1319, 1327, 1330, 1345, 1348, 1360, 1372, 1376, 1379, 1390, 1394, 1397, 1398, 1401, 1409, 1418, 1448, 1484, 1488, 1489, 1492, 1494, 1498, 1502, 1509, 1513, 1526, 2910, 2957, 2984, 3001, 3008, 3011, 3014, 3019, 3019, 3022, 3027, 3032, 3055, 3057, 3059, 3063, 3067, 3069, 3070, 3076, 3090, 3110, 3520, 3527
Zero-point energy: 9.925 eV
Entropy at 298.15 K (vibrations below 60 cm^-1 counted as 60): 467.2 J/(mol K)
Rotational constants (GHz): 0.946, 0.456, 0.339

39
C13H24N2
C 2.529 1.698 -1.819
C 1.960 2.430 -0.608
C 0.431 2.445 -0.580
C -0.255 1.283 0.146
C -1.774 1.381 -0.112
N -2.657 0.994 0.981
C -2.709 -0.423 1.293
C -1.367 -1.117 1.482
N -1.552 -2.504 1.899
C -0.244 -3.125 1.707
C 0.158 -2.621 0.320
C -0.573 -1.261 0.177
C 0.366 -0.100 -0.157
C 0.866 -0.265 -1.602
C 2.308 0.191 -1.823
H 3.601 1.893 -1.894
H 2.074 2.127 -2.717
H 2.319 3.461 -0.636
H 2.352 1.996 0.317
H 0.064 2.493 -1.611
H 0.084 3.365 -0.103
H -0.119 1.460 1.219
H -2.050 0.801 -0.997
H -2.006 2.422 -0.346
H -2.401 1.517 1.809
H -3.237 -0.943 0.489
H -3.314 -0.540 2.195
H -0.763 -0.555 2.215
H -1.864 -2.566 2.859
H 0.487 -2.785 2.454
H -0.314 -4.210 1.766
H -0.174 -3.321 -0.444
H 1.239 -2.514 0.228
H -1.303 -1.349 -0.633
H 1.241 -0.205 0.497
H 0.191 0.248 -2.294
H 0.811 -1.324 -1.862
H 2.928 -0.265 -1.044
H 2.668 -0.209 -2.773